Bonds broken and formed (computed, gas phase, 298.15 K, bond dissociation enthalpies in kJ/mol, ±1.9 kJ/mol)

CC(=O)CSCF + hydrogen bromide (Br) -> CC(=O)Br + CSCF
Broken: C-C in CC(=O)CSCF 324.1, Br-H in hydrogen bromide (Br) 364.7
Formed: C-Br in CC(=O)Br 290.0, C-H in CSCF 399.2
ΔH = 688.8 - 689.2 = -0.4 kJ/mol